# Acidities (calculated, isolated molecules, 298.15 K, ±1.9 kJ/mol)

## CC(C)C1CCCC1O

ion formed: atom, deprotonation enthalpy (kJ/mol)
CC(C)C1CCCC1[O-]: O, 1554

## Cc1ccncc1O

Cc1ccncc1[O-]: O, 1436

## C#CCC(C)CS

C#CCC(C)C[S-]: S, 1463
[C-]#CCC(C)CS: C, 1565